**Calculated bond dissociation enthalpy by substituent (isolated molecules, 298.15 K, from a machine-learned potential, ±2 kJ/mol)**

substituent     molecule                        product                                 bond dissociation enthalpy (kJ/mol)
cyclopropyl     CC(=O)Cc1cc(C2CC2)no1           CC(=O)Cc1[c]c(C2CC2)no1 + [H]           505.6
4-cyanophenyl   CC(=O)Cc1cc(-c2ccc(C#N)cc2)no1  CC(=O)Cc1[c]c(-c2ccc(C#N)cc2)no1 + [H]  506.5
H               CC(=O)Cc1ccno1                  CC(=O)Cc1[c]cno1 + [H]                  508.5
2-oxopropyl     CC(=O)Cc1cc(CC(C)=O)on1         CC(=O)Cc1[c]c(CC(C)=O)on1 + [H]         508.6
dihydroxyboryl  CC(=O)Cc1cc(B(O)O)no1           CC(=O)Cc1[c]c(B(O)O)no1 + [H]           509.6
ethynyl         C#Cc1cc(CC(C)=O)on1             C#Cc1[c]c(CC(C)=O)on1 + [H]             511.7
acetyl          CC(=O)Cc1cc(C(C)=O)no1          CC(=O)Cc1[c]c(C(C)=O)no1 + [H]          514.0

substituent      molecule              product                       bond dissociation enthalpy (kJ/mol)
methylthio       COc1coc(SC)n1         COc1[c]oc(SC)n1 + [H]         494.6
acetamido        COc1coc(NC(C)=O)n1    COc1[c]oc(NC(C)=O)n1 + [H]    494.8
vinyl            C=Cc1nc(OC)co1        C=Cc1nc(OC)[c]o1 + [H]        502.8
fluoro           COc1coc(F)n1          COc1[c]oc(F)n1 + [H]          505.6
ethyl            CCc1nc(OC)co1         CCc1nc(OC)[c]o1 + [H]         506.2
tert-butyl       COc1coc(C(C)(C)C)n1   COc1[c]oc(C(C)(C)C)n1 + [H]   509.9
methyl           COc1coc(C)n1          COc1[c]oc(C)n1 + [H]          510.8
acetyl           COc1coc(C(C)=O)n1     COc1[c]oc(C(C)=O)n1 + [H]     511.8
phenyl           COc1coc(-c2ccccc2)n1  COc1[c]oc(-c2ccccc2)n1 + [H]  512.0
formyl           COc1coc(C=O)n1        COc1[c]oc(C=O)n1 + [H]        512.7
ethynyl          C#Cc1nc(OC)co1        C#Cc1nc(OC)[c]o1 + [H]        513.1
methoxycarbonyl  COC(=O)c1nc(OC)co1    COC(=O)c1nc(OC)[c]o1 + [H]    514.0

substituent     molecule                    product                              bond dissociation enthalpy (kJ/mol)
2-furyl         CC#CC(Cc1ccco1)OC(C)=O      CC#CC([CH]c1ccco1)OC(C)=O + [H]      360.9
4-aminophenyl   CC#CC(Cc1ccc(N)cc1)OC(C)=O  CC#CC([CH]c1ccc(N)cc1)OC(C)=O + [H]  374.3
4-fluorophenyl  CC#CC(Cc1ccc(F)cc1)OC(C)=O  CC#CC([CH]c1ccc(F)cc1)OC(C)=O + [H]  377.7
methylthio      CC#CC(CSC)OC(C)=O           CC#CC([CH]SC)OC(C)=O + [H]           393.6
isopropyl       CC#CC(CC(C)C)OC(C)=O        CC#CC([CH]C(C)C)OC(C)=O + [H]        421.8
difluoromethyl  CC#CC(CC(F)F)OC(C)=O        CC#CC([CH]C(F)F)OC(C)=O + [H]        432.3
H               CC#CC(C)OC(C)=O             [CH2]C(C#CC)OC(C)=O + [H]            432.4